Calculated geometry (gas phase, Å, at the energy minimum)

24
C9H12S3
C -0.339 2.085 0.883
H -0.058 1.040 1.001
S 1.811 2.176 -1.240
C 1.210 -0.519 -0.896
C 1.415 -1.752 1.175
H -0.275 -2.963 1.725
S -2.042 2.349 1.376
H 2.931 -0.456 0.386
H -2.652 0.949 -0.491
H -0.640 -0.779 -1.944
H 0.285 2.713 1.513
C -0.596 -1.936 -0.132
C 1.945 -0.878 0.237
H -1.586 -2.346 -0.282
H 1.178 0.464 -2.801
C 1.757 0.465 -1.880
H -2.399 0.000 0.996
C -2.805 0.922 0.585
C 0.138 -2.282 0.994
H 2.799 0.250 -2.123
H -3.870 0.978 0.799
H 1.994 -2.023 2.046
S -0.139 2.600 -0.856
C -0.063 -1.056 -1.072

Structure: CSCSSCc1ccccc1